**Electron affinities of radicals (calculated, isolated molecules, 298.15 K, from a machine-learned potential, ±0.5 kcal/mol)**

radical: anion | electron affinity (kcal/mol)
- C=C(C)C(C)[NH]: C=C(C)C(C)[NH-] | 23.5
- C=C[C](N)C(=O)NCCC: C=C[C-](N)C(=O)NCCC | 30.9
- CC(C)c1nc([NH])cs1: CC(C)c1nc([NH-])cs1 | 34.3
- C=CC([NH])C(=O)NCCC: C=CC([NH-])C(=O)NCCC | 38.8
- CCC(C[O])c1ccccc1: CCC(C[O-])c1ccccc1 | 49.0
- C#Cc1ccncc1C([CH2])=O: C#Cc1ccncc1C([CH2-])=O | 52.0
- [CH2]C(=O)OCNC(=O)c1cccc(N(C)C)c1: [CH2-]C(=O)OCNC(=O)c1cccc(N(C)C)c1 | 53.3
- C=CC(N)C(=O)[N]CCC: C=CC(N)C(=O)[N-]CCC | 68.1
- CS(=O)[CH]C(=O)C=C(O)c1ccccc1: CS(=O)[CH-]C(=O)C=C(O)c1ccccc1 | 69.7
- CC(=O)OC[N]C(=O)c1cccc(N(C)C)c1: CC(=O)OC[N-]C(=O)c1cccc(N(C)C)c1 | 73.5
- CS(=O)CC(=O)C=C([O])c1ccccc1: CS(=O)CC(=O)C=C([O-])c1ccccc1 | 79.5
- [C]#Cc1ccncc1C(C)=O: [C-]#Cc1ccncc1C(C)=O | 91.0